**Calculated conformers (gas phase, atoms numbered as in the SMILES, hydrogens last, machine-learned potential, ±0.4 kJ/mol)**

**O=C1N[C@@H](O)[C@H]1c1ccc(Cl)cc1**

conformer  shape                                 energy above the lowest (kJ/mol)
1          N3-C4-O5-H16 64°; C4-C6-C7-C8 -79°    0.0
2          N3-C4-O5-H16 170°; C4-C6-C7-C8 -108°  11.0
3          N3-C4-O5-H16 -94°; C4-C6-C7-C8 -113°  14.5

**O=C1N[C@@H](O)[C@H]1c1ccncc1**

conformer  shape                                 energy above the lowest (kJ/mol)
1          N3-C4-O5-H15 60°; C4-C6-C7-C8 111°    0.0
2          N3-C4-O5-H15 177°; C4-C6-C7-C8 67°    10.8
3          N3-C4-O5-H15 -89°; C4-C6-C7-C8 113°   13.7
4          N3-C4-O5-H15 -96°; C4-C6-C7-C8 -103°  13.7
5          N3-C4-O5-H15 -92°; C4-C6-C7-C8 69°    13.8

**O=C1N[C@@H](OC(F)(F)F)[C@H]1O**

conformer  shape                                                     energy above the lowest (kJ/mol)
1          N3-C4-O5-C6 -151°; C4-O5-C6-F7 65°; C4-C10-O11-H15 48°    0.0
2          N3-C4-O5-C6 -136°; C4-O5-C6-F7 -178°; C4-C10-O11-H15 45°  0.2
3          N3-C4-O5-C6 20°; C4-O5-C6-F7 -67°; C4-C10-O11-H15 61°     8.6